# Enthalpies of homolysis (calculated, gas phase, 298.15 K, ±0.5 kcal/mol)

## Cc1ccncc1C#N

{"bond": "C-H", "radicals_formed": "[CH2]c1ccncc1C#N + hydrogen atom ([H])", "enthalpy_of_homolysis_kcal_per_mol": 90.9}
{"bond": "C-C", "radicals_formed": "methyl radical ([CH3]) + N#Cc1[c]ccnc1", "enthalpy_of_homolysis_kcal_per_mol": 106.7}
{"bond": "C-H", "radicals_formed": "Cc1c[c]ncc1C#N + hydrogen atom ([H])", "enthalpy_of_homolysis_kcal_per_mol": 107.9}
{"bond": "C-H", "radicals_formed": "Cc1ccn[c]c1C#N + hydrogen atom ([H])", "enthalpy_of_homolysis_kcal_per_mol": 108.6}
{"bond": "C-H", "radicals_formed": "Cc1[c]cncc1C#N + hydrogen atom ([H])", "enthalpy_of_homolysis_kcal_per_mol": 113.8}
{"bond": "C-C", "radicals_formed": "Cc1[c]cncc1 + [C]#N", "enthalpy_of_homolysis_kcal_per_mol": 134.0}

## CC(C=O)N=[N+]=[N-]

{"bond": "C-N", "radicals_formed": "C[CH]C=O + [N]=[N+]=[N-]", "enthalpy_of_homolysis_kcal_per_mol": 60.7}
{"bond": "C-C", "radicals_formed": "methyl radical ([CH3]) + [N-]=[N+]=N[CH]C=O", "enthalpy_of_homolysis_kcal_per_mol": 70.0}
{"bond": "C-C", "radicals_formed": "C[CH]N=[N+]=[N-] + formyl radical ([CH]=O)", "enthalpy_of_homolysis_kcal_per_mol": 72.0}
{"bond": "C-H", "radicals_formed": "C[C](C=O)N=[N+]=[N-] + hydrogen atom ([H])", "enthalpy_of_homolysis_kcal_per_mol": 76.8}
{"bond": "C-H", "radicals_formed": "CC([C]=O)N=[N+]=[N-] + hydrogen atom ([H])", "enthalpy_of_homolysis_kcal_per_mol": 89.1}
{"bond": "C-H", "radicals_formed": "[CH2]C(C=O)N=[N+]=[N-] + hydrogen atom ([H])", "enthalpy_of_homolysis_kcal_per_mol": 103.0}

## COc1cnc(F)nc1

{"bond": "C-O", "radicals_formed": "methyl radical ([CH3]) + [O]c1cnc(F)nc1", "enthalpy_of_homolysis_kcal_per_mol": 67.0}
{"bond": "C-H", "radicals_formed": "[CH2]Oc1cnc(F)nc1 + hydrogen atom ([H])", "enthalpy_of_homolysis_kcal_per_mol": 98.4}
{"bond": "C-O", "radicals_formed": "methoxy radical (C[O]) + Fc1nc[c]cn1", "enthalpy_of_homolysis_kcal_per_mol": 102.4}
{"bond": "C-H", "radicals_formed": "COc1[c]nc(F)nc1 + hydrogen atom ([H])", "enthalpy_of_homolysis_kcal_per_mol": 106.7}
{"bond": "C-F", "radicals_formed": "COc1cn[c]nc1 + fluorine atom ([F])", "enthalpy_of_homolysis_kcal_per_mol": 129.3}